Calculated enthalpies of isomers (gas phase, 298.15 K)

C5H12BrN2OP (±0.009 eV):

isomer	ΔH relative to the lowest isomer listed (eV)
CP(C)[C@@]1(Br)N[C@H](N)CO1	0.000
CP(C)[C@@]1(Br)N[C@@H](N)CO1	0.040

C6H12FOP (±0.018 eV):

isomer	ΔH relative to the lowest isomer listed (eV)
CP(C)CC(=O)CCF	0.000
CP(C)C[C@@H](F)CC=O	0.174
CP(C)[C@@H](C=O)CCF	0.252
CP(C)/C=C(\O)CCF	0.303
CP(C)/C=C/[C@@H](O)CF	0.686

C6H16N4 (±0.02 eV):

isomer	ΔH relative to the lowest isomer listed (eV)
NCN1CCN(CN)CC1	0.000
CN(C)N1CCN(N)CC1	1.862

C3H4N2OS (±0.014 eV):

isomer	ΔH relative to the lowest isomer listed (eV)
COc1ncns1	0.000
Nc1coc(S)n1	0.054
CSc1nnco1	0.594
ONc1ccsn1	1.311

C9H20NO2P (±0.02 eV):

isomer	ΔH relative to the lowest isomer listed (eV)
COC[P@@](C)[C@@H]1CCO[C@H]1N(C)C	0.000
CC[C@@H]1C[C@H](N(O)P(C)C)CCO1	0.054
C[C@@H](CNO)[C@@H]1CC[C@@H](P(C)C)O1	0.363

C9H17NO2 (±0.01 eV):

isomer	ΔH relative to the lowest isomer listed (eV)
CC(=O)N/C=C(\O)CC(C)(C)C	0.000
CC(=O)N/C=C(/O)CC(C)(C)C	0.222